Computed conformers of CCBc1ccc(F)cc1 (gas phase, atoms numbered as in the SMILES, hydrogens last, machine-learned potential, ±0.4 kJ/mol)

conformer: shape | energy above the lowest (kJ/mol)
1: C1-C2-B3-C4 154°; C2-B3-C4-C5 -2° | 0.00
2: C1-C2-B3-C4 -180°; C2-B3-C4-C5 -180° | 0.34
3: C1-C2-B3-C4 101°; C2-B3-C4-C5 -174° | 1.38
4: C1-C2-B3-C4 -90°; C2-B3-C4-C5 175° | 1.59